# Reaction energies (calculated, gas phase, 298.15 K, ±0.03 eV)

{"reaction": "C#Cc1cccnc1OC + nitric acid (O[N+](=O)[O-]) = C#Cc1c([N+](=O)[O-])ccnc1OC + water (O)", "type": "nitration of the aromatic ring with nitric acid", "heat_of_reaction_ev": -1.022, "gibbs_energy_of_reaction_ev": -0.966}
{"reaction": "C#Cc1cccnc1OC + hydrogen ([H][H]) = C=Cc1cccnc1OC", "type": "hydrogenation of the C#C bond to C=C", "heat_of_reaction_ev": -1.800, "gibbs_energy_of_reaction_ev": -1.422}
{"reaction": "C#Cc1cccnc1OC + chlorine (ClCl) = C#Cc1ccc(Cl)nc1OC + hydrogen chloride (Cl)", "type": "chlorination of the aromatic ring", "heat_of_reaction_ev": -1.327, "gibbs_energy_of_reaction_ev": -1.307}
{"reaction": "C#Cc1cccnc1OC + chlorine (ClCl) = C#Cc1c(Cl)ccnc1OC + hydrogen chloride (Cl)", "type": "chlorination of the aromatic ring", "heat_of_reaction_ev": -1.229, "gibbs_energy_of_reaction_ev": -1.206}
{"reaction": "C#Cc1cccnc1P(C)(C)=O + chlorine (ClCl) = C#Cc1c(Cl)ccnc1P(C)(C)=O + hydrogen chloride (Cl)", "type": "chlorination of the aromatic ring", "heat_of_reaction_ev": -1.214, "gibbs_energy_of_reaction_ev": -1.189}
{"reaction": "C#Cc1cccnc1P(C)(C)=O + hydrogen ([H][H]) = C=Cc1cccnc1P(C)(C)=O", "type": "hydrogenation of the C#C bond to C=C", "heat_of_reaction_ev": -1.890, "gibbs_energy_of_reaction_ev": -1.497}
{"reaction": "C#Cc1cccnc1P(C)(C)=O + nitric acid (O[N+](=O)[O-]) = C#Cc1ccc([N+](=O)[O-])nc1P(C)(C)=O + water (O)", "type": "nitration of the aromatic ring with nitric acid", "heat_of_reaction_ev": -1.218, "gibbs_energy_of_reaction_ev": -1.161}
{"reaction": "C#Cc1cccnc1P(C)(C)=O + chlorine (ClCl) = C#Cc1cccnc1P(C)(=O)CCl + hydrogen chloride (Cl)", "type": "chlorination of a saturated carbon", "heat_of_reaction_ev": -1.079, "gibbs_energy_of_reaction_ev": -1.045}
{"reaction": "C#Cc1cccnc1S + methane (C) = acetylene (C#C) + Cc1cccnc1S", "type": "exchange of groups with methane", "heat_of_reaction_ev": 0.285, "gibbs_energy_of_reaction_ev": 0.280}
{"reaction": "C#Cc1cccnc1S + hydrogen ([H][H]) = C=Cc1cccnc1S", "type": "hydrogenation of the C#C bond to C=C", "heat_of_reaction_ev": -1.765, "gibbs_energy_of_reaction_ev": -1.380}
{"reaction": "C#Cc1cccnc1S + nitric acid (O[N+](=O)[O-]) = C#Cc1cc([N+](=O)[O-])cnc1S + water (O)", "type": "nitration of the aromatic ring with nitric acid", "heat_of_reaction_ev": -1.204, "gibbs_energy_of_reaction_ev": -1.146}
{"reaction": "C#Cc1cccnc1S + chlorine (ClCl) = C#Cc1c(Cl)ccnc1S + hydrogen chloride (Cl)", "type": "chlorination of the aromatic ring", "heat_of_reaction_ev": -1.223, "gibbs_energy_of_reaction_ev": -1.200}
{"reaction": "C#Cc1ncccc1Cl + hydrogen ([H][H]) = C=Cc1ncccc1Cl", "type": "hydrogenation of the C#C bond to C=C", "heat_of_reaction_ev": -1.933, "gibbs_energy_of_reaction_ev": -1.548}
{"reaction": "C#Cc1ncccc1Cl + chlorine (ClCl) = C#Cc1ncc(Cl)cc1Cl + hydrogen chloride (Cl)", "type": "chlorination of the aromatic ring", "heat_of_reaction_ev": -1.203, "gibbs_energy_of_reaction_ev": -1.184}
{"reaction": "C#Cc1ncccc1Cl + nitric acid (O[N+](=O)[O-]) = C#Cc1nccc([N+](=O)[O-])c1Cl + water (O)", "type": "nitration of the aromatic ring with nitric acid", "heat_of_reaction_ev": -0.907, "gibbs_energy_of_reaction_ev": -0.854}
{"reaction": "C#Cc1ncccc1Cl + methane (C) = acetylene (C#C) + Cc1ncccc1Cl", "type": "exchange of groups with methane", "heat_of_reaction_ev": 0.130, "gibbs_energy_of_reaction_ev": 0.124}
{"reaction": "C#Cc1ncccc1F + chlorine (ClCl) = C#Cc1ncc(Cl)cc1F + hydrogen chloride (Cl)", "type": "chlorination of the aromatic ring", "heat_of_reaction_ev": -1.200, "gibbs_energy_of_reaction_ev": -1.181}
{"reaction": "C#Cc1ncccc1F + methane (C) = acetylene (C#C) + Cc1ncccc1F", "type": "exchange of groups with methane", "heat_of_reaction_ev": 0.132, "gibbs_energy_of_reaction_ev": 0.109}
{"reaction": "C#Cc1ncccc1F + hydrogen ([H][H]) = C=Cc1ncccc1F", "type": "hydrogenation of the C#C bond to C=C", "heat_of_reaction_ev": -1.952, "gibbs_energy_of_reaction_ev": -1.565}
{"reaction": "C#Cc1ncccc1F + nitric acid (O[N+](=O)[O-]) = C#Cc1nccc([N+](=O)[O-])c1F + water (O)", "type": "nitration of the aromatic ring with nitric acid", "heat_of_reaction_ev": -0.890, "gibbs_energy_of_reaction_ev": -0.836}
{"reaction": "C#Cc1ncccc1NC(C)=O + chlorine (ClCl) = C#Cc1nccc(Cl)c1NC(C)=O + hydrogen chloride (Cl)", "type": "chlorination of the aromatic ring", "heat_of_reaction_ev": -1.033, "gibbs_energy_of_reaction_ev": -1.008}
{"reaction": "C#Cc1ncccc1NC(C)=O + water (O) = C#Cc1ncccc1N + acetic acid (CC(=O)O)", "type": "hydrolysis of the C(=O)-N bond", "heat_of_reaction_ev": 0.074, "gibbs_energy_of_reaction_ev": 0.020}
{"reaction": "C#Cc1ncccc1NC(C)=O + nitric acid (O[N+](=O)[O-]) = C#Cc1nc([N+](=O)[O-])ccc1NC(C)=O + water (O)", "type": "nitration of the aromatic ring with nitric acid", "heat_of_reaction_ev": -1.235, "gibbs_energy_of_reaction_ev": -1.174}
{"reaction": "C#Cc1ncccc1NC(C)=O + nitric acid (O[N+](=O)[O-]) = C#Cc1nccc([N+](=O)[O-])c1NC(C)=O + water (O)", "type": "nitration of the aromatic ring with nitric acid", "heat_of_reaction_ev": -0.937, "gibbs_energy_of_reaction_ev": -0.855}
{"reaction": "C#Cc1ncccc1SC + chlorine (ClCl) = C#Cc1ncc(Cl)cc1SC + hydrogen chloride (Cl)", "type": "chlorination of the aromatic ring", "heat_of_reaction_ev": -1.222, "gibbs_energy_of_reaction_ev": -1.204}
{"reaction": "C#Cc1ncccc1SC + hydrogen peroxide (OO) = C#Cc1ncccc1S(C)=O + water (O)", "type": "oxidation of the sulfur atom with hydrogen peroxide", "heat_of_reaction_ev": -2.246, "gibbs_energy_of_reaction_ev": -2.168}
{"reaction": "C#Cc1ncccc1SC + methane (C) = acetylene (C#C) + CSc1cccnc1C", "type": "exchange of groups with methane", "heat_of_reaction_ev": 0.203, "gibbs_energy_of_reaction_ev": 0.178}
{"reaction": "C#Cc1ncccc1SC + chlorine (ClCl) = C#Cc1nc(Cl)ccc1SC + hydrogen chloride (Cl)", "type": "chlorination of the aromatic ring", "heat_of_reaction_ev": -1.311, "gibbs_energy_of_reaction_ev": -1.291}
{"reaction": "2-isopropenylpyridine (C=C(C)c1ccccn1) + bromine (BrBr) = CC(Br)(CBr)c1ccccn1", "type": "addition of bromine to the C=C bond", "heat_of_reaction_ev": -1.156, "gibbs_energy_of_reaction_ev": -0.649}
{"reaction": "2-isopropenylpyridine (C=C(C)c1ccccn1) + nitric acid (O[N+](=O)[O-]) = C=C(C)c1ccc([N+](=O)[O-])cn1 + water (O)", "type": "nitration of the aromatic ring with nitric acid", "heat_of_reaction_ev": -1.254, "gibbs_energy_of_reaction_ev": -1.200}
{"reaction": "2-isopropenylpyridine (C=C(C)c1ccccn1) + nitric acid (O[N+](=O)[O-]) = C=C(C)c1ncccc1[N+](=O)[O-] + water (O)", "type": "nitration of the aromatic ring with nitric acid", "heat_of_reaction_ev": -1.033, "gibbs_energy_of_reaction_ev": -0.991}
{"reaction": "C=C(C)c1cccnc1C(=O)O = 3-isopropenylpyridine (C=C(C)c1cccnc1) + carbon dioxide (O=C=O)", "type": "loss of carbon dioxide", "heat_of_reaction_ev": -0.246, "gibbs_energy_of_reaction_ev": -0.729}
{"reaction": "C=C(C)c1cccnc1C(=O)O + nitric acid (O[N+](=O)[O-]) = C=C(C)c1cc([N+](=O)[O-])cnc1C(=O)O + water (O)", "type": "nitration of the aromatic ring with nitric acid", "heat_of_reaction_ev": -1.131, "gibbs_energy_of_reaction_ev": -1.074}
{"reaction": "C=C(C)c1cccnc1C(=O)O + bromine (BrBr) = CC(Br)(CBr)c1cccnc1C(=O)O", "type": "addition of bromine to the C=C bond", "heat_of_reaction_ev": -0.924, "gibbs_energy_of_reaction_ev": -0.376}
{"reaction": "C=C(C)c1cccnc1C(=O)O + hydrogen chloride (Cl) = CC(C)(Cl)c1cccnc1C(=O)O", "type": "addition of hydrogen chloride to the C=C bond", "heat_of_reaction_ev": -0.468, "gibbs_energy_of_reaction_ev": 0.042}
{"reaction": "C=C(C)c1ncccc1OC(C)=O + water (O) = C=C(C)c1ncccc1O + acetic acid (CC(=O)O)", "type": "hydrolysis of the C(=O)-O bond", "heat_of_reaction_ev": -0.141, "gibbs_energy_of_reaction_ev": -0.201}
{"reaction": "C=C(C)c1ncccc1OC(C)=O + bromine (BrBr) = CC(=O)Oc1cccnc1C(C)(Br)CBr", "type": "addition of bromine to the C=C bond", "heat_of_reaction_ev": -1.155, "gibbs_energy_of_reaction_ev": -0.620}
{"reaction": "C=C(C)c1ncccc1OC(C)=O + chlorine (ClCl) = C=C(CCl)c1ncccc1OC(C)=O + hydrogen chloride (Cl)", "type": "chlorination of a saturated carbon", "heat_of_reaction_ev": -1.151, "gibbs_energy_of_reaction_ev": -1.134}
{"reaction": "C=C(C)c1ncccc1OC(C)=O + chlorine (ClCl) = C=C(C)c1nc(Cl)ccc1OC(C)=O + hydrogen chloride (Cl)", "type": "chlorination of the aromatic ring", "heat_of_reaction_ev": -1.318, "gibbs_energy_of_reaction_ev": -1.299}
{"reaction": "3-allylpyridine (C=CCc1cccnc1) + nitric acid (O[N+](=O)[O-]) = C=CCc1cncc([N+](=O)[O-])c1 + water (O)", "type": "nitration of the aromatic ring with nitric acid", "heat_of_reaction_ev": -1.240, "gibbs_energy_of_reaction_ev": -1.182}
{"reaction": "3-allylpyridine (C=CCc1cccnc1) + 1,3-butadiene (C=CC=C) = C1=CCC(Cc2cccnc2)CC1", "type": "Diels-Alder reaction with 1,3-butadiene", "heat_of_reaction_ev": -1.753, "gibbs_energy_of_reaction_ev": -1.104}
{"reaction": "3-allylpyridine (C=CCc1cccnc1) + methane (C) = ethylene (C=C) + 3-ethylpyridine (CCc1cccnc1)", "type": "exchange of groups with methane", "heat_of_reaction_ev": 0.216, "gibbs_energy_of_reaction_ev": 0.175}
{"reaction": "3-allylpyridine (C=CCc1cccnc1) + chlorine (ClCl) = C=CC(Cl)c1cccnc1 + hydrogen chloride (Cl)", "type": "chlorination of a saturated carbon", "heat_of_reaction_ev": -1.229, "gibbs_energy_of_reaction_ev": -1.192}
{"reaction": "C=CCc1cccnc1C(N)=O + nitric acid (O[N+](=O)[O-]) = C=CCc1ccc([N+](=O)[O-])nc1C(N)=O + water (O)", "type": "nitration of the aromatic ring with nitric acid", "heat_of_reaction_ev": -1.253, "gibbs_energy_of_reaction_ev": -1.191}
{"reaction": "C=CCc1cccnc1C(N)=O + hydrogen chloride (Cl) = CC(Cl)Cc1cccnc1C(N)=O", "type": "addition of hydrogen chloride to the C=C bond", "heat_of_reaction_ev": -0.857, "gibbs_energy_of_reaction_ev": -0.377}
{"reaction": "C=CCc1cccnc1C(N)=O + hydrogen bromide (Br) = NC(=O)c1ncccc1CCCBr", "type": "addition of hydrogen bromide to the C=C bond", "heat_of_reaction_ev": -0.812, "gibbs_energy_of_reaction_ev": -0.318}
{"reaction": "C=CCc1cccnc1C(N)=O + chlorine (ClCl) = C=CCc1ccc(Cl)nc1C(N)=O + hydrogen chloride (Cl)", "type": "chlorination of the aromatic ring", "heat_of_reaction_ev": -1.322, "gibbs_energy_of_reaction_ev": -1.300}